# Calculated conformers of N#C/C=C(/c1ccc(Cl)cc1)C1CC1 (isolated molecules, atoms numbered as in the SMILES, hydrogens last, ±0.1 kcal/mol)

conformer: shape, ΔE (kcal/mol)
1: C3-C4-C5-C6 150°; C3-C4-C12-C13 59°, 0.00
2: C3-C4-C5-C6 91°; C3-C4-C12-C13 36°, 2.77